Computed dissociation curves (gas phase, molecules kept rigid in the shapes that they have in contact, zero with the same shapes far apart, from a machine-learned potential, ±0.4 kJ/mol)

**C1CO1 and BrBr, O···Br**

distance (Å): energy (kJ/mol)
2.24: -4.7
2.44: -20.9
2.64: -24.5
2.84: -22.8
3.04: -19.3
3.34: -14.0
3.64: -9.8
4.14: -5.4
4.64: -3.1
5.64: -1.0
6.64: -0.3
8.64: -0.1

**CSC1CCC1 and CC, S···C**

3.50: -4.9
3.70: -8.3
3.90: -9.2
4.10: -8.7
4.30: -7.7
4.60: -6.1
4.90: -4.5
5.40: -2.7
5.90: -1.6
6.90: -0.6
7.90: -0.3
9.90: -0.1